Calculated conformers (isolated molecules, atoms numbered as in the SMILES, hydrogens last, ±0.4 kJ/mol):

**C=C[C@]1([C@H](C)CO)[C@H]([N+](=O)[O-])[C@H]1COCO**

conformer	shape	ΔE (kJ/mol)
1	C1-C2-C3-C4 -125°; C2-C3-C4-C5 63°; C3-C4-C6-O7 -61°; C4-C6-O7-H26 71°; C3-C8-N9-O10 -93°; hydrogen bond O7-H···O11 2.25 Å	0.00
2	C1-C2-C3-C4 -122°; C2-C3-C4-C5 63°; C3-C4-C6-O7 -63°; C4-C6-O7-H26 71°; C3-C8-N9-O10 92°; hydrogen bond O7-H···O10 2.28 Å	1.56
3	C1-C2-C3-C4 -106°; C2-C3-C4-C5 63°; C3-C4-C6-O7 -171°; C4-C6-O7-H26 -73°; C3-C8-N9-O10 118°	5.46
4	C1-C2-C3-C4 -117°; C2-C3-C4-C5 61°; C3-C4-C6-O7 -63°; C4-C6-O7-H26 74°; C3-C8-N9-O10 -87°; hydrogen bond O7-H···O11 2.27 Å	6.25
5	C1-C2-C3-C4 94°; C2-C3-C4-C5 58°; C3-C4-C6-O7 -172°; C4-C6-O7-H26 -79°; C3-C8-N9-O10 108°	11.96

**C=C[C@]1([C@H](C)CO)[C@@H](COCO)[C@H]1[N+](=O)[O-]**

conformer	shape	ΔE (kJ/mol)
1	C1-C2-C3-C4 124°; C2-C3-C4-C5 69°; C3-C4-C6-O7 -58°; C4-C6-O7-H26 -38°; C3-C8-C9-O10 -70°; hydrogen bond O7-H···O10 1.91 Å; hydrogen bond O12-H···O7 2.00 Å	0.00
2	C1-C2-C3-C4 117°; C2-C3-C4-C5 61°; C3-C4-C6-O7 -70°; C4-C6-O7-H26 57°; C3-C8-C9-O10 -96°; hydrogen bond O7-H···O10 2.05 Å	8.41
3	C1-C2-C3-C4 119°; C2-C3-C4-C5 60°; C3-C4-C6-O7 -174°; C4-C6-O7-H26 66°; C3-C8-C9-O10 146°	22.72
4	C1-C2-C3-C4 116°; C2-C3-C4-C5 66°; C3-C4-C6-O7 -59°; C4-C6-O7-H26 178°; C3-C8-C9-O10 167°	23.94
5	C1-C2-C3-C4 -109°; C2-C3-C4-C5 60°; C3-C4-C6-O7 -167°; C4-C6-O7-H26 -70°; C3-C8-C9-O10 -96°	28.29

**C=C[C@]1([C@H](C)CO)[C@@H](COCO)[C@@H]1[N+](=O)[O-]**

conformer	shape	ΔE (kJ/mol)
1	C1-C2-C3-C4 -91°; C2-C3-C4-C5 71°; C3-C4-C6-O7 -152°; C4-C6-O7-H26 -70°; C3-C8-C9-O10 -63°; hydrogen bond O12-H···O7 1.95 Å	0.00
2	C1-C2-C3-C4 -92°; C2-C3-C4-C5 64°; C3-C4-C6-O7 -157°; C4-C6-O7-H26 70°; C3-C8-C9-O10 70°; hydrogen bond O7-H···O12 2.20 Å	0.85
3	C1-C2-C3-C4 110°; C2-C3-C4-C5 56°; C3-C4-C6-O7 -175°; C4-C6-O7-H26 69°; C3-C8-C9-O10 148°	2.38
4	C1-C2-C3-C4 125°; C2-C3-C4-C5 70°; C3-C4-C6-O7 -52°; C4-C6-O7-H26 79°; C3-C8-C9-O10 66°	4.40
5	C1-C2-C3-C4 -93°; C2-C3-C4-C5 52°; C3-C4-C6-O7 62°; C4-C6-O7-H26 174°; C3-C8-C9-O10 48°	9.50

**C=C[C@]1([C@@H](C)NN)O[C@H]2CCO[C@]2(C(F)F)CS1**

conformer	shape	ΔE (kJ/mol)
1	C1-C2-C3-C4 -109°; C2-C3-C4-C5 70°; C3-C4-N6-N7 82°; C4-N6-N7-H27 -83°; O12-C13-C14-F15 48°; C2 on C3 axial; C4 on C3 equatorial; C10 on C9 equatorial; O12 on C13 equatorial; C14 on C13 axial	0.00
2	C1-C2-C3-C4 -108°; C2-C3-C4-C5 69°; C3-C4-N6-N7 165°; C4-N6-N7-H27 -91°; O12-C13-C14-F15 -68°; C2 on C3 axial; C4 on C3 equatorial; C10 on C9 equatorial; O12 on C13 equatorial; C14 on C13 axial	0.30
3	C1-C2-C3-C4 92°; C2-C3-C4-C5 64°; C3-C4-N6-N7 -77°; C4-N6-N7-H27 30°; O12-C13-C14-F15 -71°; C2 on C3 axial; C4 on C3 equatorial; C10 on C9 equatorial; O12 on C13 equatorial; C14 on C13 axial	2.96
4	C1-C2-C3-C4 -107°; C2-C3-C4-C5 -62°; C3-C4-N6-N7 162°; C4-N6-N7-H27 85°; O12-C13-C14-F15 -72°; C2 on C3 axial; C4 on C3 equatorial; C10 on C9 equatorial; O12 on C13 equatorial; C14 on C13 axial	4.95
5	C1-C2-C3-C4 -115°; C2-C3-C4-C5 57°; C3-C4-N6-N7 161°; C4-N6-N7-H27 -86°; O12-C13-C14-F15 42°; C2 on C3 axial; C4 on C3 equatorial; C10 on C9 equatorial; O12 on C13 equatorial; C14 on C13 axial	6.43